Acidities, computed (gas phase, 298.15 K, from a machine-learned potential, ±2 kJ/mol):

C=CC(C#N)COc1ccccc1

ion formed: atom, deprotonation enthalpy (kJ/mol)
- C=C[C-](C#N)COc1ccccc1: C, 1448

C#CCc1ccc([N+](=O)[O-])cc1

- [C-]#CCc1ccc([N+](=O)[O-])cc1: C, 1548

O=CCOCCO

- O=C[CH-]OCCO: C, 1458

COc1c[nH]c(O)n1

- COc1c[nH]c([O-])n1: O, 1431
- COc1c[n-]c(O)n1: N, 1453

COC(=O)C(NC(=O)c1ccccc1)C(=O)O

- COC(=O)C(NC(=O)c1ccccc1)C(=O)[O-]: O, 1368
- COC(=O)C([N-]C(=O)c1ccccc1)C(=O)O: N, 1388
- COC(=O)[C-](NC(=O)c1ccccc1)C(=O)O: C, 1392

COC(=O)C(N)C(=O)OCN(C)C

- COC(=O)[C-](N)C(=O)OCN(C)C: C, 1461
- COC(=O)C([NH-])C(=O)OCN(C)C: N, 1584